Conformers (calculated, gas phase, atoms numbered as in the SMILES, hydrogens last, machine-learned potential, ±0.004 eV):

**CCOc1cc(C(=O)OC/C=N/O)cc(Cl)c1C/C=N\O**

conformer: shape, energy above the lowest (eV)
- 1: C1-C2-O3-C4 78°; C2-O3-C4-C5 4°; C5-C6-C7-O8 0°; C6-C7-O9-C10 179°; C7-O9-C10-C11 78°, 0.000
- 2: C1-C2-O3-C4 179°; C2-O3-C4-C5 0°; C5-C6-C7-O8 1°; C6-C7-O9-C10 -178°; C7-O9-C10-C11 86°, 0.007
- 3: C1-C2-O3-C4 179°; C2-O3-C4-C5 1°; C5-C6-C7-O8 179°; C6-C7-O9-C10 180°; C7-O9-C10-C11 174°, 0.008
- 4: C1-C2-O3-C4 -77°; C2-O3-C4-C5 -6°; C5-C6-C7-O8 2°; C6-C7-O9-C10 -179°; C7-O9-C10-C11 -175°, 0.026
- 5: C1-C2-O3-C4 -178°; C2-O3-C4-C5 -3°; C5-C6-C7-O8 177°; C6-C7-O9-C10 175°; C7-O9-C10-C11 -80°, 0.063

**CCOc1cc(C(=O)OC/C=N\O)cc(Cl)c1C/C=N/O**

- 1: C1-C2-O3-C4 -178°; C2-O3-C4-C5 -3°; C5-C6-C7-O8 2°; C6-C7-O9-C10 -179°; C7-O9-C10-C11 -177°, 0.000
- 2: C1-C2-O3-C4 -78°; C2-O3-C4-C5 -5°; C5-C6-C7-O8 -178°; C6-C7-O9-C10 179°; C7-O9-C10-C11 77°, 0.065
- 3: C1-C2-O3-C4 79°; C2-O3-C4-C5 3°; C5-C6-C7-O8 177°; C6-C7-O9-C10 178°; C7-O9-C10-C11 76°, 0.069
- 4: C1-C2-O3-C4 -177°; C2-O3-C4-C5 -4°; C5-C6-C7-O8 176°; C6-C7-O9-C10 178°; C7-O9-C10-C11 -178°, 0.091
- 5: C1-C2-O3-C4 -79°; C2-O3-C4-C5 -3°; C5-C6-C7-O8 -177°; C6-C7-O9-C10 -180°; C7-O9-C10-C11 70°, 0.105

**CCOc1cc(C(=O)Oc2ccnc(S)c2)c(Br)[nH]1**

- 1: C1-C2-O3-C4 180°; C2-O3-C4-C5 0°; C5-C6-C7-O8 179°; C6-C7-O9-C10 178°; C7-O9-C10-C11 -53°, 0.000
- 2: C1-C2-O3-C4 180°; C2-O3-C4-C5 0°; C5-C6-C7-O8 4°; C6-C7-O9-C10 -177°; C7-O9-C10-C11 51°, 0.001
- 3: C1-C2-O3-C4 180°; C2-O3-C4-C5 0°; C5-C6-C7-O8 -2°; C6-C7-O9-C10 177°; C7-O9-C10-C11 137°, 0.003
- 4: C1-C2-O3-C4 -179°; C2-O3-C4-C5 -1°; C5-C6-C7-O8 180°; C6-C7-O9-C10 176°; C7-O9-C10-C11 136°, 0.006
- 5: C1-C2-O3-C4 -178°; C2-O3-C4-C5 0°; C5-C6-C7-O8 0°; C6-C7-O9-C10 -178°; C7-O9-C10-C11 90°, 0.026

**CCOc1cc(C(C)(C)C)c(/N=C/c2ccccc2)nc1SC**

- 1: C1-C2-O3-C4 -179°; C2-O3-C4-C5 -1°; C5-C6-C7-C8 1°; C6-C11-N12-C13 165°; N12-C13-C14-C15 180°, 0.000
- 2: C1-C2-O3-C4 76°; C2-O3-C4-C5 6°; C5-C6-C7-C8 119°; C6-C11-N12-C13 -167°; N12-C13-C14-C15 0°, 0.046
- 3: C1-C2-O3-C4 78°; C2-O3-C4-C5 -98°; C5-C6-C7-C8 1°; C6-C11-N12-C13 163°; N12-C13-C14-C15 2°, 0.108